**Bond dissociation enthalpies of COC(=O)C(=O)C1CC1, calculated (isolated molecules, 298.15 K, from a machine-learned potential, ±0.5 kcal/mol)**

bond	radicals formed	bond dissociation enthalpy (kcal/mol)
C-O	methyl radical, [CH3] + [O]C(=O)C(=O)C1CC1	88.9
C-O	methoxy radical, C[O] + O=[C]C(=O)C1CC1	96.8
C-C	CO[C]=O + O=[C]C1CC1	80.7
C-C	COC(=O)[C]=O + [CH]1CC1	97.0
C-H	[CH2]OC(=O)C(=O)C1CC1 + hydrogen atom, [H]	99.4
C-H	COC(=O)C(=O)[C]1CC1 + hydrogen atom, [H]	104.7
C-H	COC(=O)C(=O)C1[CH]C1 + hydrogen atom, [H]	109.6